# Vibrations, calculated (gas phase, harmonic)

## C/C=C\C=C/N(C)C, C7H13N

Frequencies (harmonic, cm-1): 40, 63, 78, 160, 179, 222, 246, 298, 321, 368, 437, 530, 551, 732, 750, 786, 826, 944, 953, 993, 1000, 1055, 1087, 1095, 1130, 1154, 1173, 1259, 1295, 1308, 1387, 1417, 1426, 1450, 1470, 1491, 1492, 1495, 1501, 1508, 1519, 1534, 1652, 1699, 2980, 2983, 3033, 3080, 3085, 3088, 3129, 3134, 3138, 3156, 3158, 3188, 3214
Zero-point energy: 5.111 eV
Entropy at 298.15 K (vibrations below 60 cm^-1 counted as 60): 410.0 J/(mol K)
Rotational constants (GHz): 5.817, 0.861, 0.770

## C/C=C\C=C\N(C)C, C7H13N

Frequencies (harmonic, cm-1): 60, 92, 112, 137, 185, 232, 238, 269, 335, 355, 437, 481, 540, 635, 732, 833, 876, 941, 949, 997, 1048, 1056, 1085, 1117, 1128, 1163, 1175, 1240, 1280, 1328, 1353, 1385, 1413, 1447, 1454, 1474, 1491, 1493, 1498, 1501, 1515, 1528, 1667, 1707, 2973, 2981, 3031, 3084, 3085, 3087, 3127, 3130, 3134, 3137, 3155, 3165, 3202
Zero-point energy: 5.100 eV
Entropy at 298.15 K (vibrations below 60 cm^-1 counted as 60): 407.0 J/(mol K)
Rotational constants (GHz): 5.323, 0.825, 0.731

## O=C(O[C@H]1CC[C@]23CCC[C@H]2CC[C@H]13)[C@@H](F)Sc1onnc1Cl, C15H18ClFN2O3S

Frequencies (harmonic, cm-1): 15, 19, 26, 41, 58, 68, 80, 102, 130, 156, 189, 198, 205, 240, 246, 290, 294, 309, 323, 362, 374, 381, 406, 430, 464, 497, 507, 530, 545, 596, 607, 646, 659, 671, 680, 704, 716, 768, 791, 823, 830, 851, 866, 892, 903, 929, 933, 941, 954, 957, 982, 996, 998, 1010, 1025, 1036, 1055, 1058, 1073, 1084, 1104, 1114, 1134, 1146, 1163, 1180, 1204, 1209, 1211, 1222, 1235, 1252, 1272, 1275, 1277, 1296, 1305, 1312, 1318, 1332, 1333, 1344, 1348, 1351, 1352, 1358, 1374, 1376, 1404, 1412, 1483, 1491, 1492, 1498, 1501, 1509, 1514, 1575, 1806, 3023, 3026, 3031, 3036, 3036, 3043, 3045, 3057, 3086, 3087, 3092, 3095, 3097, 3100, 3102, 3104, 3104, 3116
Zero-point energy: 8.796 eV
Entropy at 298.15 K (vibrations below 60 cm^-1 counted as 60): 621.7 J/(mol K)
Rotational constants (GHz): 0.441, 0.138, 0.124

## O=C(O[C@H]1CC[C@]23CCC[C@@H]2CC[C@@H]13)[C@@H](F)Sc1onnc1Cl, C15H18ClFN2O3S

Frequencies (harmonic, cm-1): 17, 22, 42, 52, 66, 68, 85, 122, 156, 164, 182, 193, 202, 218, 239, 270, 280, 307, 314, 327, 376, 416, 429, 461, 483, 506, 522, 531, 543, 586, 602, 627, 645, 671, 704, 713, 729, 748, 770, 777, 822, 841, 867, 874, 893, 897, 903, 936, 943, 954, 972, 984, 992, 995, 1018, 1028, 1061, 1082, 1085, 1107, 1114, 1137, 1158, 1163, 1167, 1182, 1201, 1210, 1214, 1230, 1236, 1246, 1265, 1270, 1275, 1293, 1297, 1299, 1304, 1313, 1317, 1322, 1339, 1356, 1365, 1379, 1404, 1411, 1476, 1483, 1484, 1491, 1504, 1508, 1510, 1518, 1526, 1574, 1811, 2934, 2956, 3038, 3046, 3050, 3058, 3067, 3073, 3082, 3095, 3098, 3100, 3103, 3107, 3108, 3121, 3127, 3140
Zero-point energy: 8.807 eV
Entropy at 298.15 K (vibrations below 60 cm^-1 counted as 60): 618.2 J/(mol K)
Rotational constants (GHz): 0.404, 0.164, 0.145